# Electron affinities of radicals, computed (gas phase, 298.15 K, ±0.6 kcal/mol)

radical: anion; electron affinity (kcal/mol)
[S]c1ccccc1Cc1ccccc1: [S-]c1ccccc1Cc1ccccc1; 59.0